Calculated geometry of NNc1nnsn1, CH3N5S (gas phase, Å, at the energy minimum)

10
CH3N5S
H 0.467 1.721 -0.606
H 1.797 -0.539 -0.817
N 0.633 0.886 -0.072
N -0.374 -1.205 0.370
N 1.901 0.317 -0.282
S -1.914 -1.705 0.520
C -0.452 0.079 0.087
N -2.622 -0.245 0.200
N -1.709 0.639 -0.020
H 2.273 0.053 0.620

Rotational constants (GHz): 6.252, 1.691, 1.344